# Computed tautomeric equilibria (gas phase, 298.15 K, ±0.016 eV)

| tautomer A | tautomer B | ΔH (A to B) (eV) | ΔG (A to B) (eV) | B at equilibrium (%) |
| --- | --- | --- | --- | --- |
| CC(=O)C(=C=O)CC(C)(C)C | C=C(O)C(=C=O)CC(C)(C)C | 0.794 | 0.821 | <1 |
| CC(=O)C(=C=O)CO | C=C(O)C(=C=O)CO | 0.753 | 0.772 | <1 |
| CC(=O)CC(=C=O)Cc1ccccc1 | CC(O)=CC(=C=O)Cc1ccccc1 | 0.369 | 0.372 | <1 |
| CC(=O)CC(=C=O)Cc1ccccc1 | C=C(O)CC(=C=O)Cc1ccccc1 | 0.502 | 0.522 | <1 |
| CC(=O)CC(F)=C=O | C=C(O)CC(F)=C=O | 0.485 | 0.507 | <1 |
| CC(=O)CC(F)=C=O | CC(O)=CC(F)=C=O | 0.269 | 0.296 | <1 |
| CC(=O)CCC=C=O | CC(O)=CCC=C=O | 0.525 | 0.533 | <1 |
| CC(=O)CCC=C=O | CC(=O)CCC#CO | 1.319 | 1.242 | <1 |
| CC(=O)CCC=C=O | C=C(O)CCC=C=O | 0.527 | 0.546 | <1 |
| CC(=O)CCC=C=O | C=C(O)CCC#CO | 1.837 | 1.799 | <1 |
| CC(=O)NC(C)=C=O | C=C(O)NC(C)=C=O | 1.071 | 1.059 | <1 |
| CC(=O)NC(C)=C=O | CC(=C=O)N=C(C)O | 0.475 | 0.494 | <1 |